A distorted molecule: calculated positions (Å), relaxed positions (Å), forces (kJ/mol/Å, ±0.9) and work on the way back, half of force times distance (kJ/mol); atoms in the order of the SMILES, hydrogens last

# O=C[SiH2]Cc1ccccc1

O1: at (0.879, -0.407, -3.021); relaxed (0.878, -0.381, -3.031); force (56.5, 24.4, -51.8); work (0.5)
C2: at (-0.324, -0.380, -3.015); relaxed (-0.336, -0.418, -2.958); force (-116.9, -113.1, 194.7); work (8.4)
Si3: at (-1.263, -1.412, -1.560); relaxed (-1.206, -1.417, -1.574); force (261.3, 50.8, -75.4); work (7.8)
C4: at (0.042, -1.604, -0.177); relaxed (0.010, -1.649, -0.174); force (-200.6, -269.5, -61.8); work (9.2)
C5: at (0.286, -0.414, 0.548); relaxed (0.241, -0.361, 0.569); force (-56.6, 364.0, 274.4); work (13.8)
C6: at (1.247, 0.500, 0.114); relaxed (1.236, 0.530, 0.166); force (-56.8, 96.5, 139.0); work (5.4)
C7: at (1.384, 1.791, 0.798); relaxed (1.423, 1.734, 0.838); force (71.9, -284.4, -142.5); work (6.7)
C8: at (0.699, 2.106, 1.905); relaxed (0.616, 2.067, 1.920); force (-387.5, -55.2, 237.8); work (18.9)
C9: at (-0.407, 1.220, 2.382); relaxed (-0.381, 1.187, 2.326); force (211.1, -134.0, -277.1); work (12.7)
C10: at (-0.564, -0.022, 1.702); relaxed (-0.568, -0.014, 1.653); force (49.6, 42.1, -45.7); work (1.2)
H11: at (-0.937, 0.195, -3.706); relaxed (-0.930, 0.120, -3.726); force (11.1, 44.4, -71.6); work (-0.9)
H12: at (-1.592, -2.696, -2.115); relaxed (-1.616, -2.701, -2.184); force (-31.1, -68.5, -25.3); work (1.4)
H13: at (-2.399, -0.704, -1.132); relaxed (-2.413, -0.685, -1.139); force (-118.5, 64.1, 48.4); work (1.3)
H14: at (0.952, -1.991, -0.556); relaxed (0.942, -2.018, -0.607); force (80.2, -44.4, -78.6); work (2.2)
H15: at (-0.384, -2.429, 0.442); relaxed (-0.367, -2.420, 0.500); force (28.0, 55.7, -8.9); work (0.2)
H16: at (1.893, 0.207, -0.712); relaxed (1.860, 0.278, -0.681); force (-13.8, 38.7, 13.1); work (1.8)
H17: at (2.182, 2.385, 0.467); relaxed (2.202, 2.410, 0.515); force (76.9, 96.5, -41.6); work (1.0)
H18: at (0.726, 3.051, 2.451); relaxed (0.765, 3.001, 2.443); force (58.6, -17.7, -45.1); work (1.8)
H19: at (-1.091, 1.449, 3.170); relaxed (-1.013, 1.435, 3.168); force (2.0, 36.3, 42.4); work (-0.2)
H20: at (-1.363, -0.742, 2.011); relaxed (-1.346, -0.695, 1.976); force (74.5, 73.4, -24.3); work (2.8)

Sum of the work: 96.0 kJ/mol. Energy above the relaxed shape: 99.1 kJ/mol